Computed tautomeric equilibria (isolated molecules, 298.15 K, ±0.5 kcal/mol):

tautomer A: tautomer B, ΔH (A to B) (kcal/mol), ΔG (A to B) (kcal/mol)
- C=C(O)NCN=CCC(F)(F)F: CC(=O)NCN=CCC(F)(F)F, -23.6, -24.2
- CC(O)=NCN=CCC(F)(F)F: CC(=O)NCN=CCC(F)(F)F, -11.5, -12.2
- CC(O)=NCN=CCCN: CC(=O)NCN=CCCN, -11.2, -11.7
- C=C(O)NCN=CCCN: CC(=O)NCN=CCCN, -27.0, -26.8
- C=C(O)NCN=CCCO: CC(=O)NCN=CCCO, -26.3, -26.7
- CC(O)=NCN=CCCO: CC(=O)NCN=CCCO, -12.4, -12.9
- CC(O)=NCN=CCF: CC(=O)NCN=CCF, -11.2, -12.1
- C=C(O)NCN=CCF: CC(=O)NCN=CCF, -23.7, -24.4
- C=C(O)NCN=CCN(C)C: CC(=O)NCN=CCN(C)C, -25.9, -26.7
- CC(O)=NCN=CCN(C)C: CC(=O)NCN=CCN(C)C, -13.8, -14.6
- C=C(O)NCN=CCOC(=C)O: CC(=O)NCN=CCOC(C)=O, -52.8, -54.2
- C=C(O)OCC=NCN=C(C)O: CC(=O)NCN=CCOC(C)=O, -40.1, -40.6
- C=C(O)OCC=NCNC(C)=O: CC(=O)NCN=CCOC(C)=O, -26.2, -26.3
- CC(=O)OCC=NCN=C(C)O: CC(=O)NCN=CCOC(C)=O, -10.4, -11.6
- C=C(O)NCN=CCS(C)(=O)=O: CC(=O)NCN=CCS(C)(=O)=O, -26.1, -26.5
- CC(O)=NCN=CCS(C)(=O)=O: CC(=O)NCN=CCS(C)(=O)=O, -12.4, -13.0
- CC(=O)NCN=CC=[N+]([O-])O: CC(=O)NCN=CC[N+](=O)[O-], -7.1, -7.5
- CC(=O)NCNC=C=[N+]([O-])O: CC(=O)NCN=CC[N+](=O)[O-], -32.9, -33.2
- CC(O)=NCNC=C=[N+]([O-])O: CC(=O)NCN=CC[N+](=O)[O-], -51.7, -52.5
- C=C(O)NCNC=C=[N+]([O-])O: CC(=O)NCN=CC[N+](=O)[O-], -61.5, -62.0
- C=C(O)NCN=CCc1ccccc1: CC(=O)NCN=CCc1ccccc1, -24.5, -25.6
- CC(O)=NCN=CCc1ccccc1: CC(=O)NCN=CCc1ccccc1, -10.8, -11.7
- C=C(O)OCC=NCBr: CC(=O)OCC=NCBr, -26.0, -26.3
- C=C(O)OCC=NCC#N: CC(=O)OCC=NCC#N, -26.1, -26.4
- C=C(O)OCC=NCC(=O)O: CC(=O)OCC=NCC(=O)O, -27.5, -27.4
- CC(=O)OCC=NC=C(O)O: CC(=O)OCC=NCC(=O)O, -15.1, -15.0
- C=C(O)OCC=NC=C(O)O: CC(=O)OCC=NCC(=O)O, -41.1, -41.5